Distorted molecules, calculated positions (Å) and forces (eV/Å, ±0.009). Atoms in the order of the SMILES, hydrogens last

**c1cc(-c2ccc(C3CC3)s2)ccn1**

Energy above the relaxed shape: 6.303 eV

atom	x (Å)	y (Å)	z (Å)	Fx (eV/Å)	Fy (eV/Å)	Fz (eV/Å)
C1	-4.487	0.080	0.957	0.865	5.017	-3.902
C2	-3.262	-0.427	0.685	5.800	-3.649	2.608
C3	-2.053	0.199	0.315	-5.680	7.118	-3.337
C4	-0.741	-0.126	0.091	1.157	-5.013	1.557
C5	-0.201	-1.316	0.585	-2.153	0.414	3.105
C6	1.164	-1.425	0.418	-3.118	-7.329	4.193
C7	1.579	-0.607	-0.402	5.722	5.871	-5.724
C8	2.953	-0.511	-0.953	2.709	2.322	-5.157
C9	4.015	0.634	-0.457	-0.706	-8.463	-2.841
C10	4.268	-0.975	-0.336	-5.868	3.765	4.683
S11	0.425	0.525	-0.866	0.790	2.895	-1.848
C12	-2.413	1.588	-0.241	6.401	-0.338	-0.146
C13	-3.600	2.087	-0.074	-8.287	2.655	0.261
N14	-4.728	1.352	0.411	1.349	-1.008	1.370
H15	-5.311	-0.476	1.211	-1.626	-1.087	0.962
H16	-2.809	-1.344	1.150	-1.947	-0.288	-0.308
H17	-0.700	-1.913	1.373	-0.019	0.279	-0.861
H18	1.583	-2.390	0.591	0.950	-0.144	0.705
H19	3.014	-0.440	-2.215	-0.477	-0.598	3.532
H20	3.644	1.131	0.263	-2.082	3.120	5.575
H21	4.654	1.109	-1.059	1.782	1.566	-2.733
H22	4.984	-1.439	-0.846	2.617	-1.648	-1.963
H23	3.960	-1.322	0.713	1.331	0.178	-1.509
H24	-1.551	2.371	-0.678	-2.187	-2.403	1.182
H25	-4.156	3.215	-0.378	2.679	-3.230	0.598

**O=[N+]([O-])Cc1cccc(-c2ccc(Cl)cc2)c1**

Energy above the relaxed shape: 5.713 eV

atom	x (Å)	y (Å)	z (Å)	Fx (eV/Å)	Fy (eV/Å)	Fz (eV/Å)
O1	0.578	-3.809	1.343	-14.102	-3.432	6.261
N2	1.511	-3.504	0.926	17.441	2.269	-7.985
O3	2.287	-4.238	0.181	-1.645	0.622	0.593
C4	2.331	-2.225	1.233	-1.395	0.354	1.594
C5	1.903	-1.081	0.281	-1.586	-3.661	5.497
C6	2.774	-0.719	-0.626	2.606	0.883	-5.207
C7	2.313	0.146	-1.609	-3.141	3.825	0.215
C8	1.002	0.923	-1.519	2.433	-5.192	5.193
C9	0.183	0.585	-0.341	6.274	-5.267	-1.612
C10	-1.064	1.082	-0.217	0.132	2.401	0.493
C11	-1.217	2.362	-0.433	-5.658	5.510	0.286
C12	-2.490	3.171	-0.240	2.318	-9.278	0.770
C13	-3.553	2.333	0.052	-0.026	-1.982	0.938
Cl14	-5.113	2.996	0.304	-0.558	0.222	-0.152
C15	-3.391	0.878	0.303	0.378	3.695	0.012
C16	-2.089	0.469	0.295	-5.171	-8.423	0.635
C17	0.645	-0.607	0.523	-1.696	3.737	-1.477
H18	2.006	-2.151	2.303	0.360	0.967	-0.767
H19	3.409	-2.449	1.234	-0.774	-0.188	-0.447
H20	3.729	-1.268	-0.861	-1.041	0.712	0.809
H21	2.880	0.623	-2.369	1.057	-0.582	-0.735
H22	0.698	1.626	-2.202	-0.492	1.411	-1.572
H23	-0.440	2.943	-0.612	3.619	2.398	-1.173
H24	-2.700	4.064	-0.543	-0.379	5.439	-1.384
H25	-4.202	0.204	0.534	-0.084	0.326	0.018
H26	-2.067	-0.738	0.309	0.418	2.679	0.522
H27	0.041	-0.963	1.409	0.717	0.561	-1.326

**O=C(/C=C/[SiH3])OCc1ccc([N+](=O)[O-])cc1**

Energy above the relaxed shape: 1.762 eV

atom	x (Å)	y (Å)	z (Å)	Fx (eV/Å)	Fy (eV/Å)	Fz (eV/Å)
O1	-0.479	-1.751	1.413	4.363	1.113	-3.495
C2	0.514	-1.665	0.551	-4.807	-2.551	3.406
C3	0.722	-2.734	-0.455	4.049	3.028	-1.323
C4	-0.019	-3.769	-0.615	-3.770	-2.325	1.931
Si5	0.152	-5.122	-1.853	0.207	0.137	-0.306
O6	1.467	-0.788	0.521	0.651	0.959	1.016
C7	1.400	0.235	1.571	-2.232	0.435	-1.459
C8	0.549	1.358	0.971	-0.892	-0.917	1.548
C9	1.175	2.300	0.208	-3.661	1.901	-1.013
C10	0.340	3.362	-0.377	1.878	-0.589	0.104
C11	-1.009	3.434	-0.139	1.437	-4.260	3.506
N12	-1.842	4.408	-0.580	2.509	5.069	-4.903
O13	-1.236	5.291	-1.374	-1.770	-2.084	2.184
O14	-3.004	4.440	-0.363	-2.080	-0.182	0.820
C15	-1.575	2.462	0.774	-1.021	0.778	-1.314
C16	-0.872	1.421	1.275	2.525	0.006	-0.095
H17	1.670	-2.569	-1.087	-1.532	-0.203	0.857
H18	-0.873	-3.787	0.173	1.156	-0.158	-1.458
H19	0.403	-6.438	-1.238	-0.153	0.032	0.066
H20	1.306	-4.756	-2.675	0.230	-0.038	-0.184
H21	-1.039	-5.137	-2.722	-0.060	-0.137	0.109
H22	2.366	0.636	1.669	1.350	-0.136	0.432
H23	0.930	-0.181	2.464	0.409	-0.017	-0.124
H24	2.185	2.240	-0.041	1.462	0.052	-0.236
H25	0.816	4.122	-0.988	-0.140	-0.167	0.039
H26	-2.640	2.506	0.952	0.012	0.211	0.122
H27	-1.284	0.685	1.954	-0.118	0.042	-0.232

**CC(C)/C(O)=C\C(=O)CCl**

Energy above the relaxed shape: 0.445 eV

atom	x (Å)	y (Å)	z (Å)	Fx (eV/Å)	Fy (eV/Å)	Fz (eV/Å)
C1	-0.105	1.358	-1.777	0.059	0.028	0.006
C2	0.794	0.539	-0.847	-0.024	0.018	-0.039
C3	2.130	0.217	-1.509	-0.001	0.033	-0.011
C4	0.066	-0.702	-0.437	-0.113	-0.092	0.199
O5	0.177	-1.685	-1.359	0.037	-0.015	-0.095
C6	-0.655	-0.894	0.690	0.050	-0.561	-0.360
C7	-0.877	0.111	1.718	-2.179	-8.733	0.739
O8	-0.613	1.199	1.642	2.432	9.821	-0.762
C9	-1.609	-0.316	2.986	-0.264	-0.436	0.274
Cl10	-1.315	-1.995	3.503	-0.015	-0.035	0.054
H11	0.413	2.265	-2.086	-0.003	-0.001	-0.005
H12	-1.025	1.645	-1.272	-0.020	-0.002	0.001
H13	-0.353	0.786	-2.671	-0.013	-0.008	-0.009
H14	0.960	1.122	0.055	0.035	0.012	0.000
H15	2.664	1.145	-1.709	-0.004	-0.011	0.003
H16	1.988	-0.306	-2.453	-0.006	0.000	0.018
H17	2.754	-0.404	-0.867	0.002	-0.003	0.005
H18	-0.337	-2.445	-1.073	-0.008	-0.004	0.011
H19	-1.097	-1.868	0.860	0.007	-0.030	-0.046
H20	-1.301	0.344	3.789	0.022	0.017	0.015
H21	-2.680	-0.213	2.824	0.003	0.001	0.006